Computed bond strengths (isolated molecules, 298.15 K, ±0.02 eV)

CN(C)c1nc(C(N)=O)cs1

bond: radicals formed | bond dissociation enthalpy (eV)
C-H: CN(C)c1nc(C(N)=O)[c]s1 + hydrogen atom, [H] | 5.227
N-H: CN(C)c1nc(C([NH])=O)cs1 + hydrogen atom, [H] | 4.999
C-C: CN(C)c1n[c]cs1 + N[C]=O | 4.594
C-N: CN(C)c1nc([C]=O)cs1 + amino radical, [NH2] | 4.469
C-N: C[N]C + NC(=O)c1cs[c]n1 | 4.358
C-H: [CH2]N(C)c1nc(C(N)=O)cs1 + hydrogen atom, [H] | 3.965
C-N: methyl radical, [CH3] + C[N]c1nc(C(N)=O)cs1 | 3.060

O=CCCC(=O)Cl

C-H: O=CC[CH]C(=O)Cl + hydrogen atom, [H] | 4.093
C-H: O=C[CH]CC(=O)Cl + hydrogen atom, [H] | 4.021
C-H: O=[C]CCC(=O)Cl + hydrogen atom, [H] | 3.924
C-C: [CH2]CC=O + O=[C]Cl | 3.785
C-Cl: O=[C]CCC=O + chlorine atom, [Cl] | 3.678
C-C: formyl radical, [CH]=O + [CH2]CC(=O)Cl | 3.651
C-C: [CH2]C=O + [CH2]C(=O)Cl | 3.438

CC(C)(C)C1COCS1

C-H: [CH2]C(C)(C)C1COCS1 + hydrogen atom, [H] | 4.407
C-H: CC(C)(C)C1[CH]OCS1 + hydrogen atom, [H] | 4.077
C-H: CC(C)(C)[C]1COCS1 + hydrogen atom, [H] | 3.989
C-H: CC(C)(C)C1CO[CH]S1 + hydrogen atom, [H] | 3.942
C-C: methyl radical, [CH3] + C[C](C)C1COCS1 | 3.692
C-C: tert-butyl radical, C[C](C)C + [CH]1COCS1 | 3.444